Bond dissociation enthalpies of CS(=O)(=O)C(Br)CC[SiH3], calculated (isolated molecules, 298.15 K, ±0.5 kcal/mol)

| bond | radicals formed | bond dissociation enthalpy (kcal/mol) |
| --- | --- | --- |
| C-S | methyl radical ([CH3]) + O=[S](=O)C(Br)CC[SiH3] | 72.9 |
| C-S | C[S](=O)=O + [SiH3]CC[CH]Br | 67.4 |
| C-Br | CS(=O)(=O)[CH]CC[SiH3] + bromine atom ([Br]) | 68.3 |
| C-C | CS(=O)(=O)[CH]Br + [CH2]C[SiH3] | 88.0 |
| C-C | [CH2]C(Br)S(C)(=O)=O + [CH2][SiH3] | 86.1 |
| C-Si | [CH2]CC(Br)S(C)(=O)=O + [SiH3] | 86.1 |
| C-H | [CH2]S(=O)(=O)C(Br)CC[SiH3] + hydrogen atom ([H]) | 104.8 |
| C-H | CS(=O)(=O)[C](Br)CC[SiH3] + hydrogen atom ([H]) | 96.5 |
| C-H | CS(=O)(=O)C(Br)[CH]C[SiH3] + hydrogen atom ([H]) | 94.6 |
| C-H | CS(=O)(=O)C(Br)C[CH][SiH3] + hydrogen atom ([H]) | 98.4 |
| Si-H | CS(=O)(=O)C(Br)CC[SiH2] + hydrogen atom ([H]) | 92.7 |